Geometry, computed (gas phase, Å, at the energy minimum):

CC(=O)O/C=N/OC(=O)CCF, C6H8FNO4:

20
C6H8FNO4
C -4.050 -0.064 0.575
H 5.312 -1.084 -0.492
H -4.577 0.166 -0.347
O -2.810 2.233 -0.238
C -2.093 1.288 -0.072
H -2.039 -0.342 1.296
F -4.436 -1.331 0.989
H -4.349 0.648 1.340
C 3.437 -0.108 -0.470
C 1.225 0.601 -0.335
C 4.289 -1.306 -0.215
H 1.594 1.563 -0.663
O 3.788 0.961 -0.869
H 3.912 -2.151 -0.787
O 2.121 -0.403 -0.166
H 4.232 -1.570 0.839
N 0.015 0.312 -0.086
O -0.757 1.472 -0.310
C -2.552 -0.069 0.375
H -2.262 -0.814 -0.365

Rotational constants (GHz): 2.194, 0.305, 0.269

CC(=O)O/C=N/OC(=O)CF, C5H6FNO4:

17
C5H6FNO4
H 1.313 3.665 -2.544
F -0.028 -3.911 2.592
H 0.466 -2.976 0.880
C 1.519 2.771 -1.967
H 2.036 2.036 -2.579
H 2.160 3.005 -1.119
C -0.001 -2.770 1.840
O -2.396 -2.833 2.067
C -1.426 -2.294 1.639
H 0.582 -2.009 2.354
C -0.587 0.415 -0.223
O -0.869 2.608 -1.666
O -1.583 -1.151 0.901
N -0.346 -0.628 0.459
C 0.235 2.194 -1.476
O 0.492 1.055 -0.732
H -1.567 0.824 -0.426

Rotational constants (GHz): 3.478, 0.378, 0.343